**Calculated tautomeric equilibria (isolated molecules, 298.15 K, machine-learned potential, ±0.5 kcal/mol)**

tautomer A: tautomer B | ΔH (A to B) (kcal/mol) | ΔG (A to B) (kcal/mol)
CS(=O)(=O)C1C=C(O)N(C#N)C1: CS(=O)(=O)C1CC(=O)N(C#N)C1 | -20.2 | -19.8